Vibrations (computed, gas phase, harmonic)

**CSc1ccc(Br)nn1, C5H5BrN2S**

Harmonic vibrations (cm^-1): 70, 88, 145, 180, 243, 278, 282, 383, 397, 499, 506, 635, 740, 752, 777, 840, 984, 994, 996, 1034, 1048, 1152, 1171, 1196, 1305, 1361, 1424, 1464, 1480, 1558, 1608, 3065, 3164, 3170, 3198, 3225
Zero-point energy: 59.2 kcal/mol
Entropy at 298.15 K (vibrations below 60 cm^-1 counted as 60): 400.5 J/(mol K)
Rotational constants (GHz): 4.006, 0.386, 0.353

**CSc1ccc(C(N)=O)nn1, C6H7N3OS**

Harmonic vibrations (cm^-1): 59, 81, 92, 143, 179, 228, 251, 309, 310, 376, 391, 471, 497, 535, 632, 645, 664, 732, 742, 801, 808, 872, 984, 994, 1017, 1053, 1077, 1101, 1160, 1188, 1206, 1326, 1361, 1402, 1459, 1464, 1481, 1578, 1605, 1622, 1765, 3065, 3164, 3171, 3199, 3226, 3595, 3744
Zero-point energy: 82.7 kcal/mol
Entropy at 298.15 K (vibrations below 60 cm^-1 counted as 60): 428.2 J/(mol K)
Rotational constants (GHz): 2.973, 0.492, 0.424

**CSc1ccc(CN)nn1, C6H9N3S**

Harmonic vibrations (cm^-1): 38, 78, 95, 162, 178, 209, 255, 310, 360, 375, 408, 469, 545, 643, 671, 745, 769, 818, 843, 872, 984, 987, 996, 1006, 1048, 1058, 1095, 1168, 1173, 1199, 1263, 1299, 1357, 1362, 1415, 1463, 1467, 1481, 1511, 1576, 1631, 1664, 3033, 3064, 3076, 3163, 3169, 3194, 3215, 3506, 3594
Zero-point energy: 94.4 kcal/mol
Entropy at 298.15 K (vibrations below 60 cm^-1 counted as 60): 419.0 J/(mol K)
Rotational constants (GHz): 3.693, 0.573, 0.510

**CSc1ccc(Cc2ccccc2)nn1, C12H12N2S**

Harmonic vibrations (cm^-1): 16, 26, 42, 77, 111, 161, 179, 205, 272, 304, 324, 384, 404, 410, 433, 486, 500, 599, 628, 646, 685, 712, 744, 757, 778, 819, 838, 861, 863, 925, 944, 984, 990, 993, 997, 1007, 1018, 1050, 1053, 1071, 1099, 1166, 1174, 1179, 1199, 1201, 1226, 1260, 1316, 1341, 1349, 1360, 1369, 1458, 1463, 1480, 1481, 1489, 1532, 1574, 1631, 1633, 1653, 3052, 3063, 3110, 3162, 3167, 3168, 3173, 3186, 3187, 3196, 3203, 3208
Zero-point energy: 134.1 kcal/mol
Entropy at 298.15 K (vibrations below 60 cm^-1 counted as 60): 487.5 J/(mol K)
Rotational constants (GHz): 1.451, 0.234, 0.230

**CSc1ccc(N(C)C)nn1, C7H11N3S**

Harmonic vibrations (cm^-1): 53, 76, 83, 136, 151, 170, 176, 201, 259, 320, 334, 384, 408, 470, 502, 545, 623, 656, 744, 764, 797, 834, 967, 981, 986, 992, 1038, 1085, 1097, 1132, 1166, 1191, 1202, 1234, 1257, 1353, 1361, 1398, 1446, 1455, 1462, 1481, 1486, 1499, 1507, 1516, 1537, 1575, 1643, 2993, 3009, 3062, 3092, 3109, 3142, 3161, 3165, 3166, 3194, 3226
Zero-point energy: 111.6 kcal/mol
Entropy at 298.15 K (vibrations below 60 cm^-1 counted as 60): 450.0 J/(mol K)
Rotational constants (GHz): 2.792, 0.492, 0.423

**Cc1ccc(C#N)nn1, C6H5N3**

Harmonic vibrations (cm^-1): 43, 96, 151, 239, 347, 368, 441, 444, 548, 564, 656, 712, 769, 842, 854, 1001, 1002, 1065, 1067, 1108, 1172, 1235, 1269, 1359, 1416, 1454, 1493, 1495, 1590, 1629, 2292, 3050, 3116, 3163, 3198, 3218
Zero-point energy: 63.6 kcal/mol
Entropy at 298.15 K (vibrations below 60 cm^-1 counted as 60): 368.2 J/(mol K)
Rotational constants (GHz): 5.773, 1.039, 0.885